Conformers (computed, isolated molecules, atoms numbered as in the SMILES, hydrogens last, ±0.1 kcal/mol)

**C=CCC(N)=O**

conformer,shape,ΔE (kcal/mol)
1,C1-C2-C3-C4 121°; C2-C3-C4-N5 -97°; C3-C4-N5-H12 169°,0.00
2,C1-C2-C3-C4 -7°; C2-C3-C4-N5 -87°; C3-C4-N5-H12 14°,0.76
3,C1-C2-C3-C4 -115°; C2-C3-C4-N5 -82°; C3-C4-N5-H12 -180°,0.95

**CSc1cccc(/C=C/CCN)c1**

conformer,shape,ΔE (kcal/mol)
1,C1-S2-C3-C4 -178°; C6-C7-C8-C9 -162°; C8-C9-C10-C11 -110°; C9-C10-C11-N12 66°; C10-C11-N12-H26 -179°,0.00
2,C1-S2-C3-C4 179°; C6-C7-C8-C9 -180°; C8-C9-C10-C11 112°; C9-C10-C11-N12 -64°; C10-C11-N12-H26 53°,0.14
3,C1-S2-C3-C4 -1°; C6-C7-C8-C9 12°; C8-C9-C10-C11 -111°; C9-C10-C11-N12 65°; C10-C11-N12-H26 -53°,0.19
4,C1-S2-C3-C4 -179°; C6-C7-C8-C9 14°; C8-C9-C10-C11 -111°; C9-C10-C11-N12 64°; C10-C11-N12-H26 -54°,0.31
5,C1-S2-C3-C4 57°; C6-C7-C8-C9 -173°; C8-C9-C10-C11 112°; C9-C10-C11-N12 -64°; C10-C11-N12-H26 55°,1.20